## Heats of reaction, computed (gas phase, 298.15 K, ±3 kJ/mol)

reaction: type; heat of reaction (kJ/mol); Gibbs energy of reaction (kJ/mol)
- CCc1ccc(CN)o1 + ClCl → CCc1cc(Cl)c(CN)o1 + Cl: chlorination of the aromatic ring; -114; -112
- CCc1ccc(CN)o1 + O[N+](=O)[O-] → CCc1cc([N+](=O)[O-])c(CN)o1 + O: nitration of the aromatic ring with nitric acid; -123; -116
- CCc1ccc(CN)o1 + C → CCc1ccc(C)o1 + CN: exchange of groups with methane; 16; 8
- CCc1ccc(CN)o1 + ClCl → CCc1oc(CN)cc1Cl + Cl: chlorination of the aromatic ring; -114; -112
- CCc1ccc(CN)o1 + ClCl → CCc1ccc(C(N)Cl)o1 + Cl: chlorination of a saturated carbon; -138; -135
- CCc1ccc(CN)o1 + ClCl → CC(Cl)c1ccc(CN)o1 + Cl: chlorination of a saturated carbon; -122; -120
- CCc1ccc(CN)o1 + O[N+](=O)[O-] → CCc1oc(CN)cc1[N+](=O)[O-] + O: nitration of the aromatic ring with nitric acid; -122; -116
- CCc1ccc(Cl)o1 + ClCl → CCc1oc(Cl)cc1Cl + Cl: chlorination of the aromatic ring; -111; -109
- CCc1ccc(Cl)o1 + O[N+](=O)[O-] → CCc1oc(Cl)cc1[N+](=O)[O-] + O: nitration of the aromatic ring with nitric acid; -116; -109
- CCc1ccc(Cl)o1 + ClCl → CC(Cl)c1ccc(Cl)o1 + Cl: chlorination of a saturated carbon; -120; -116
- CCc1ccc(Cl)o1 + C → CC + Cc1ccc(Cl)o1: exchange of groups with methane; 10; 7
- CCc1ccc(Cl)o1 + ClCl → CCc1cc(Cl)c(Cl)o1 + Cl: chlorination of the aromatic ring; -108; -106
- CCc1ccc(Cl)o1 + ClCl → ClCCc1ccc(Cl)o1 + Cl: chlorination of a saturated carbon; -117; -116
- CCc1ccc(Cl)o1 + O[N+](=O)[O-] → CCc1cc([N+](=O)[O-])c(Cl)o1 + O: nitration of the aromatic ring with nitric acid; -106; -100
- CCc1ccc(S)o1 + ClCl → CCc1oc(S)cc1Cl + Cl: chlorination of the aromatic ring; -112; -110
- CCc1ccc(S)o1 + ClCl → CC(Cl)c1ccc(S)o1 + Cl: chlorination of a saturated carbon; -120; -117
- CCc1ccc(S)o1 + ClCl → CCc1cc(Cl)c(S)o1 + Cl: chlorination of the aromatic ring; -110; -109
- CCc1ccc(S)o1 + O[N+](=O)[O-] → CCc1oc(S)cc1[N+](=O)[O-] + O: nitration of the aromatic ring with nitric acid; -118; -111
- CCc1ccc(S)o1 + O[N+](=O)[O-] → CCc1cc([N+](=O)[O-])c(S)o1 + O: nitration of the aromatic ring with nitric acid; -122; -114
- CCc1ccc(S)o1 + C → CC + Cc1ccc(S)o1: exchange of groups with methane; 10; 7
- CCc1ccc(S)o1 + ClCl → Sc1ccc(CCCl)o1 + Cl: chlorination of a saturated carbon; -118; -116
- CN(C)c1ccc(F)o1 + O[N+](=O)[O-] → CN(C)c1cc([N+](=O)[O-])c(F)o1 + O: nitration of the aromatic ring with nitric acid; -107; -102
- CN(C)c1ccc(F)o1 + ClCl → CN(C)c1cc(Cl)c(F)o1 + Cl: chlorination of the aromatic ring; -103; -102
- CN(C)c1ccc(F)o1 + ClCl → CN(CCl)c1ccc(F)o1 + Cl: chlorination of a saturated carbon; -136; -134
- CN(C)c1ccc(F)o1 + O[N+](=O)[O-] → CN(C)c1oc(F)cc1[N+](=O)[O-] + O: nitration of the aromatic ring with nitric acid; -112; -107
- CN(C)c1ccc(F)o1 + ClCl → CN(C)c1oc(F)cc1Cl + Cl: chlorination of the aromatic ring; -101; -99
- CN(C)c1ccc(S)o1 + ClCl → CN(C)c1cc(Cl)c(S)o1 + Cl: chlorination of the aromatic ring; -112; -111
- CN(C)c1ccc(S)o1 + O[N+](=O)[O-] → CN(C)c1oc(S)cc1[N+](=O)[O-] + O: nitration of the aromatic ring with nitric acid; -115; -109
- CN(C)c1ccc(S)o1 + O[N+](=O)[O-] → CN(C)c1cc([N+](=O)[O-])c(S)o1 + O: nitration of the aromatic ring with nitric acid; -121; -114
- CN(C)c1ccc(S)o1 + ClCl → CN(C)c1oc(S)cc1Cl + Cl: chlorination of the aromatic ring; -98; -97
- CN(C)c1ccc(S)o1 + ClCl → CN(CCl)c1ccc(S)o1 + Cl: chlorination of a saturated carbon; -136; -133
- CN(C)c1ccco1 + ClCl → CN(C)c1cc(Cl)co1 + Cl: chlorination of the aromatic ring; -112; -111
- CN(C)c1ccco1 + ClCl → CN(CCl)c1ccco1 + Cl: chlorination of a saturated carbon; -137; -135
- CN(C)c1ccco1 + O[N+](=O)[O-] → CN(C)c1ccc([N+](=O)[O-])o1 + O: nitration of the aromatic ring with nitric acid; -119; -115
- CN(C)c1ccco1 + O[N+](=O)[O-] → CN(C)c1occc1[N+](=O)[O-] + O: nitration of the aromatic ring with nitric acid; -117; -111
- CN(C)c1ccco1 + ClCl → CN(C)c1ccc(Cl)o1 + Cl: chlorination of the aromatic ring; -111; -110